Computed positions (Å) and forces (eV/Å, ±0.009), distorted molecules. Atoms in the order of the SMILES, hydrogens last

CC#Cc1ccnc(CCO)n1

Energy above the relaxed shape: 0.307 eV

atom x y z Fx Fy Fz
C1 2.525 2.021 3.081 0.900 1.346 -0.649
C2 1.486 1.368 2.332 -2.247 -1.764 -1.518
C3 0.621 0.767 1.685 1.585 1.353 1.358
C4 -0.418 0.104 0.967 -0.125 -0.820 -1.293
C5 -1.660 -0.221 1.570 1.158 0.165 -0.143
C6 -2.560 -0.920 0.793 0.807 0.284 -1.356
N7 -2.331 -1.235 -0.505 0.447 0.105 0.765
C8 -1.122 -0.913 -0.995 0.218 0.827 0.324
C9 -0.849 -1.253 -2.427 1.270 0.598 0.302
C10 0.278 -0.407 -3.073 -1.405 0.509 0.535
O11 1.528 -0.682 -2.522 0.535 -0.302 -1.413
N12 -0.123 -0.258 -0.343 -1.494 0.012 1.713
H13 3.399 2.200 2.403 -0.726 0.040 0.578
H14 2.157 3.001 3.461 0.398 -0.699 -0.163
H15 2.898 1.419 3.891 -0.091 -0.231 0.417
H16 -1.835 0.026 2.616 -0.045 -0.027 -0.358
H17 -3.509 -1.203 1.157 -0.873 -0.285 0.459
H18 -0.560 -2.287 -2.458 0.207 -0.641 -0.124
H19 -1.737 -1.155 -2.994 -1.042 0.115 -0.488
H20 0.295 -0.657 -4.126 0.239 -0.030 -0.210
H21 -0.018 0.681 -2.992 0.442 -0.904 -0.021
H22 1.490 -0.416 -1.623 -0.160 0.353 1.283

COP(=O)(OC)OCc1ccccc1

Energy above the relaxed shape: 3.847 eV

atom x y z Fx Fy Fz
C1 1.483 3.537 2.268 0.007 -0.003 0.023
O2 1.694 2.167 1.899 0.007 0.021 0.006
P3 0.555 1.440 1.105 0.048 0.050 0.161
O4 0.020 2.156 -0.051 -0.005 -0.041 -0.076
O5 -0.485 1.124 2.242 0.009 -0.001 -0.025
C6 -1.730 0.528 1.848 -0.022 0.004 0.000
O7 1.194 0.041 0.788 0.311 0.122 0.677
C8 1.573 -0.294 -0.569 3.200 5.066 2.015
C9 0.486 -0.754 -1.199 2.435 -14.344 0.145
C10 0.679 -2.554 -1.196 -1.256 2.259 -0.384
C11 -0.301 -3.369 -1.752 1.971 0.719 1.030
C12 -1.440 -2.798 -2.310 -1.071 1.541 -0.458
C13 -1.594 -1.415 -2.314 -0.414 -2.172 -0.368
C14 -0.612 -0.601 -1.762 -4.752 5.471 -2.212
H15 1.175 4.115 1.401 -0.006 0.014 -0.015
H16 2.431 3.902 2.647 0.002 -0.002 -0.001
H17 0.725 3.599 3.047 0.001 -0.005 -0.003
H18 -2.238 1.168 1.129 0.007 -0.011 0.007
H19 -1.552 -0.453 1.410 0.001 0.001 0.002
H20 -2.322 0.429 2.750 0.010 -0.003 -0.010
H21 1.705 0.624 -1.139 1.197 0.890 0.406
H22 2.524 -0.814 -0.486 -0.528 -0.475 -0.354
H23 1.566 -2.995 -0.759 0.132 0.159 0.046
H24 -0.177 -4.442 -1.749 0.040 -0.079 0.003
H25 -2.202 -3.430 -2.746 -0.017 0.053 0.001
H26 -2.476 -0.971 -2.752 0.104 0.060 0.059
H27 -0.726 0.475 -1.750 -1.410 0.709 -0.670